# Bond dissociation enthalpies, calculated (gas phase, 298.15 K, machine-learned potential, ±0.6 kcal/mol)

## O=C(O)c1cccc(C(=O)OCO)c1

bond	radicals formed	bond dissociation enthalpy (kcal/mol)
C-O	O=[C]c1cccc(C(=O)OCO)c1 + hydroxyl radical, [OH]	109.9
C-C	O=[C]O + O=C(OCO)c1c[c]ccc1	106.6
C-C	O=C(O)c1c[c]ccc1 + O=[C]OCO	108.5
C-O	O=[C]c1cccc(C(=O)O)c1 + [O]CO	99.8
C-O	[O]C(=O)c1cccc(C(=O)O)c1 + [CH2]O	93.6
C-O	[CH2]OC(=O)c1cccc(C(=O)O)c1 + hydroxyl radical, [OH]	100.5
O-H	[O]C(=O)c1cccc(C(=O)OCO)c1 + hydrogen atom, [H]	110.0
C-H	O=C(O)c1[c]ccc(C(=O)OCO)c1 + hydrogen atom, [H]	114.2
C-H	O=C(O)c1c[c]cc(C(=O)OCO)c1 + hydrogen atom, [H]	113.5
C-H	O=C(OCO)c1[c]ccc(C(=O)O)c1 + hydrogen atom, [H]	114.2
C-H	O=C(O)c1cccc(C(=O)O[CH]O)c1 + hydrogen atom, [H]	98.2
O-H	[O]COC(=O)c1cccc(C(=O)O)c1 + hydrogen atom, [H]	107.6
C-H	O=C(O)c1[c]c(C(=O)OCO)ccc1 + hydrogen atom, [H]	115.1

## CC(C)c1ccnc(S(C)(=O)=O)c1

bond	radicals formed	bond dissociation enthalpy (kcal/mol)
C-C	methyl radical, [CH3] + C[CH]c1ccnc(S(C)(=O)=O)c1	76.9
C-C	isopropyl radical, C[CH]C + CS(=O)(=O)c1c[c]ccn1	102.0
C-S	CC(C)c1c[c]ncc1 + C[S](=O)=O	77.0
C-S	CC(C)c1ccnc([S](=O)=O)c1 + methyl radical, [CH3]	72.9
C-H	[CH2]C(C)c1ccnc(S(C)(=O)=O)c1 + hydrogen atom, [H]	101.7
C-H	C[C](C)c1ccnc(S(C)(=O)=O)c1 + hydrogen atom, [H]	86.1
C-H	CC(C)c1[c]cnc(S(C)(=O)=O)c1 + hydrogen atom, [H]	113.2
C-H	CC(C)c1c[c]nc(S(C)(=O)=O)c1 + hydrogen atom, [H]	108.2
C-H	[CH2]S(=O)(=O)c1cc(C(C)C)ccn1 + hydrogen atom, [H]	105.2
C-H	CC(C)c1[c]c(S(C)(=O)=O)ncc1 + hydrogen atom, [H]	114.8

## CCCNC(=O)c1cccc(OC(C)=O)c1

bond	radicals formed	bond dissociation enthalpy (kcal/mol)
C-C	methyl radical, [CH3] + [CH2]CNC(=O)c1cccc(OC(C)=O)c1	90.5
C-C	ethyl radical, [CH2]C + [CH2]NC(=O)c1cccc(OC(C)=O)c1	82.5
C-N	[CH2]CC + CC(=O)Oc1cccc(C([NH])=O)c1	95.5
C-N	CCC[NH] + CC(=O)Oc1cccc([C]=O)c1	97.2
C-C	CCCN[C]=O + CC(=O)Oc1c[c]ccc1	101.7
C-O	CCCNC(=O)c1c[c]ccc1 + CC([O])=O	100.6
C-O	CCCNC(=O)c1cccc([O])c1 + acetyl radical, C[C]=O	76.9
C-C	CCCNC(=O)c1cccc(O[C]=O)c1 + methyl radical, [CH3]	94.0
C-H	[CH2]CCNC(=O)c1cccc(OC(C)=O)c1 + hydrogen atom, [H]	101.7
C-H	C[CH]CNC(=O)c1cccc(OC(C)=O)c1 + hydrogen atom, [H]	99.3
C-H	CC[CH]NC(=O)c1cccc(OC(C)=O)c1 + hydrogen atom, [H]	93.9
N-H	CCC[N]C(=O)c1cccc(OC(C)=O)c1 + hydrogen atom, [H]	106.7
C-H	CCCNC(=O)c1[c]ccc(OC(C)=O)c1 + hydrogen atom, [H]	112.0
C-H	CCCNC(=O)c1c[c]cc(OC(C)=O)c1 + hydrogen atom, [H]	113.0
C-H	CCCNC(=O)c1cc[c]c(OC(C)=O)c1 + hydrogen atom, [H]	114.9
C-H	[CH2]C(=O)Oc1cccc(C(=O)NCCC)c1 + hydrogen atom, [H]	98.5
C-H	CCCNC(=O)c1[c]c(OC(C)=O)ccc1 + hydrogen atom, [H]	110.8

## C=CC1CC(F)OC1=O

bond	radicals formed	bond dissociation enthalpy (kcal/mol)
C-C	vinyl radical, [CH]=C + O=C1[CH]CC(F)O1	95.5
C-F	C=CC1C[CH]OC1=O + fluorine atom, [F]	117.9
C-H	[CH]=CC1CC(F)OC1=O + hydrogen atom, [H]	111.0
C-H	C=[C]C1CC(F)OC1=O + hydrogen atom, [H]	108.9
C-H	C=C[C]1CC(F)OC1=O + hydrogen atom, [H]	80.1
C-H	C=CC1[CH]C(F)OC1=O + hydrogen atom, [H]	101.9
C-H	C=CC1C[C](F)OC1=O + hydrogen atom, [H]	102.1